## Enthalpies of homolysis of S=C(CCCl)OCBr, calculated (gas phase, 298.15 K, ±1.9 kJ/mol)

{"bond": "C-O", "radicals_formed": "[O]C(=S)CCCl + [CH2]Br", "enthalpy_of_homolysis_kj_per_mol": 258}
{"bond": "C-Br", "radicals_formed": "[CH2]OC(=S)CCCl + [Br]", "enthalpy_of_homolysis_kj_per_mol": 282}
{"bond": "C-C", "radicals_formed": "[CH2]C(=S)OCBr + [CH2]Cl", "enthalpy_of_homolysis_kj_per_mol": 318}
{"bond": "C-Cl", "radicals_formed": "[CH2]CC(=S)OCBr + [Cl]", "enthalpy_of_homolysis_kj_per_mol": 354}
{"bond": "C-H", "radicals_formed": "S=C([CH]CCl)OCBr + [H]", "enthalpy_of_homolysis_kj_per_mol": 366}
{"bond": "C-C", "radicals_formed": "S=[C]OCBr + [CH2]CCl", "enthalpy_of_homolysis_kj_per_mol": 376}
{"bond": "C-O", "radicals_formed": "S=[C]CCCl + [O]CBr", "enthalpy_of_homolysis_kj_per_mol": 378}
{"bond": "C-H", "radicals_formed": "S=C(C[CH]Cl)OCBr + [H]", "enthalpy_of_homolysis_kj_per_mol": 411}
{"bond": "C-H", "radicals_formed": "S=C(CCCl)O[CH]Br + [H]", "enthalpy_of_homolysis_kj_per_mol": 416}